Enthalpies of isomers, calculated (gas phase, 298.15 K, machine-learned potential, ±0.9 kJ/mol)

C9H13NOSi:

isomer	relative enthalpy (kJ/mol)
C=C/C=C(/C(=O)C#N)[Si](C)(C)C	0.0
C=C/C=C(\C(=O)C#N)[Si](C)(C)C	4.7

C4H12BNO3S:

isomer	relative enthalpy (kJ/mol)
C[S@@](=O)[C@H](CN)CB(O)O	0.0
C[S@@](=O)[C@@H](CN)CB(O)O	3.8

C7H11N3O3:

isomer	relative enthalpy (kJ/mol)
CC(=O)N[C@@H]1C(=O)NC(=O)[C@H]1CN	0.0
CC(=O)N[C@@H]1C(=O)NC(=O)[C@@H]1CN	3.8

C11H18BF3O2S:

isomer	relative enthalpy (kJ/mol)
OB(OC(F)(F)F)[C@@H]1C[C@H]2CCCCCC[C@@H]2S1	0.0
OB(OC(F)(F)F)[C@@H]1C[C@@H]2CCCCCC[C@H]2S1	0.9
OB(OC(F)(F)F)[C@@H]1C[C@@H]2CCCCCC[C@@H]2S1	7.1
OB(OC(F)(F)F)[C@@H]1C[C@H]2CCCCCC[C@H]2S1	14.3

C6H10N2O2:

isomer	relative enthalpy (kJ/mol)
CN(C)/N=C/C=C/C(=O)O	0.0
CN(C)/N=C/C=C\C(=O)O	0.6
CN(C)/N=C\C=C\C(=O)O	25.8
CN(C)/N=C\C=C/C(=O)O	32.0

C8H11NO2S:

isomer	relative enthalpy (kJ/mol)
C=CC[C@@H](C=C)S/C=C/[N+](=O)[O-]	0.0
C=CC[C@@H](C=C)S/C=C\[N+](=O)[O-]	0.3